**Bond lengths and angles (calculated, gas phase, atoms numbered as in the SMILES, hydrogens last)**

O=S(=O)(N[C@@]1(O)NCCC[C@H]1OC(F)(F)F)c1ccnnn1:

bond,length (Å)
O1=S2,1.426
S2=O3,1.421
S2-N4,1.609
N4-C5,1.472
C5-O6,1.395
C5-N7,1.438
N7-C8,1.466
C8-C9,1.523
C9-C10,1.524
C10-C11,1.518
C11-O12,1.448
O12-C13,1.343
C13-F14,1.322
C13-F15,1.331
C13-F16,1.338
S2-C17,1.787
C17:C18,1.380
C18:C19,1.380
C19:N20,1.339
N20:N21,1.318
N21:N22,1.326
C11-C5,1.539
N22:C17,1.328

angle,value (degrees)
O1-S2-O3,121.8
O1-S2-N4,109.3
O1-S2-C17,105.6
O3-S2-N4,107.0
O3-S2-C17,106.4
N4-S2-C17,105.7
S2-N4-C5,122.4
N4-C5-O6,112.2
N4-C5-N7,107.2
N4-C5-C11,108.6
O6-C5-N7,109.5
O6-C5-C11,104.5
N7-C5-C11,115.0
C5-N7-C8,114.3

O=S(=O)(N[C@@]12C[C@@H]3CCNC[C@@H]3[C@H]1CCN2)c1cccs1:

bond,length (Å)
O1=S2,1.428
S2=O3,1.431
S2-N4,1.627
N4-C5,1.495
C5-C6,1.524
C6-C7,1.566
C7-C8,1.533
C8-C9,1.521
C9-N10,1.458
N10-C11,1.456
C11-C12,1.530
C12-C13,1.517
C13-C14,1.522
C14-C15,1.561
C15-N16,1.488
S2-C17,1.746
C17:C18,1.368
C18:C19,1.419
C19:C20,1.367
C20:S21,1.710
C13-C5,1.523
S21:C17,1.714
N16-C5,1.439
C12-C7,1.565

angle,value (degrees)
O1-S2-O3,120.8
O1-S2-N4,105.6
O1-S2-C17,108.6
O3-S2-N4,111.0
O3-S2-C17,105.8
N4-S2-C17,103.7
S2-N4-C5,121.6
N4-C5-C6,108.5
N4-C5-C13,107.9
N4-C5-N16,113.4
C6-C5-C13,102.2
C6-C5-N16,122.0
C13-C5-N16,101.1
C5-C6-C7,104.2

O=S(=O)(N[C@@]12C[C@H]3CCNC[C@@H]3[C@@H]1CCN2)c1cccs1:

bond,length (Å)
O1=S2,1.431
S2=O3,1.427
S2-N4,1.633
N4-C5,1.483
C5-C6,1.537
C6-C7,1.523
C7-C8,1.516
C8-C9,1.533
C9-N10,1.462
N10-C11,1.464
C11-C12,1.521
C12-C13,1.532
C13-C14,1.537
C14-C15,1.522
C15-N16,1.456
S2-C17,1.742
C17:C18,1.368
C18:C19,1.418
C19:C20,1.368
C20:S21,1.709
C13-C5,1.566
S21:C17,1.714
N16-C5,1.451
C12-C7,1.527

angle,value (degrees)
O1-S2-O3,120.8
O1-S2-N4,111.2
O1-S2-C17,105.5
O3-S2-N4,105.3
O3-S2-C17,109.1
N4-S2-C17,103.7
S2-N4-C5,121.7
N4-C5-C6,111.8
N4-C5-C13,108.3
N4-C5-N16,115.0
C6-C5-C13,106.5
C6-C5-N16,111.0
C13-C5-N16,103.5
C5-C6-C7,102.4

O=S(=O)(N[C@@]12C[C@H]3CCNC[C@@H]3[C@H]1CCN2)c1cccs1:

bond,length (Å)
O1=S2,1.428
S2=O3,1.431
S2-N4,1.627
N4-C5,1.497
C5-C6,1.532
C6-C7,1.556
C7-C8,1.516
C8-C9,1.537
C9-N10,1.464
N10-C11,1.466
C11-C12,1.518
C12-C13,1.516
C13-C14,1.521
C14-C15,1.561
C15-N16,1.488
S2-C17,1.747
C17:C18,1.370
C18:C19,1.416
C19:C20,1.370
C20:S21,1.706
C13-C5,1.531
S21:C17,1.712
N16-C5,1.438
C12-C7,1.544

angle,value (degrees)
O1-S2-O3,121.4
O1-S2-N4,105.6
O1-S2-C17,108.0
O3-S2-N4,110.3
O3-S2-C17,105.8
N4-S2-C17,104.6
S2-N4-C5,121.9
N4-C5-C6,108.3
N4-C5-C13,107.5
N4-C5-N16,113.1
C6-C5-C13,103.4
C6-C5-N16,122.0
C13-C5-N16,100.9
C5-C6-C7,103.4

O=S(=O)(N[C@@]12CC[C@@H]1[C@@H](NO)C2)c1ccnnn1:

bond,length (Å)
O1=S2,1.421
S2=O3,1.428
S2-N4,1.610
N4-C5,1.457
C5-C6,1.538
C6-C7,1.550
C7-C8,1.540
C8-C9,1.545
C9-N10,1.448
N10-O11,1.443
C9-C12,1.546
S2-C13,1.788
C13:C14,1.381
C14:C15,1.380
C15:N16,1.339
N16:N17,1.318
N17:N18,1.326
C8-C5,1.583
N18:C13,1.329
C12-C5,1.539

angle,value (degrees)
O1-S2-O3,121.8
O1-S2-N4,108.2
O1-S2-C13,106.2
O3-S2-N4,108.6
O3-S2-C13,105.3
N4-S2-C13,105.5
S2-N4-C5,120.4
N4-C5-C6,114.0
N4-C5-C8,127.9
N4-C5-C12,116.8
C6-C5-C8,89.7
C6-C5-C12,114.6
C8-C5-C12,89.8
C5-C6-C7,90.4

O=S(=O)(N[C@@]12CC[C@@H]1CCCSC2)c1ccc2ccccc2c1:

bond,length (Å)
O1=S2,1.430
S2=O3,1.429
S2-N4,1.635
N4-C5,1.466
C5-C6,1.547
C6-C7,1.540
C7-C8,1.549
C8-C9,1.520
C9-C10,1.529
C10-C11,1.521
C11-S12,1.808
S12-C13,1.807
S2-C14,1.762
C14:C15,1.415
C15:C16,1.367
C16:C17,1.420
C17:C18,1.415
C18:C19,1.372
C19:C20,1.412
C20:C21,1.371
C21:C22,1.416
C22:C23,1.418
C8-C5,1.562
C23:C14,1.368
C13-C5,1.518
C22:C17,1.418

angle,value (degrees)
O1-S2-O3,121.2
O1-S2-N4,110.7
O1-S2-C14,107.2
O3-S2-N4,105.3
O3-S2-C14,107.7
N4-S2-C14,103.2
S2-N4-C5,123.1
N4-C5-C6,111.9
N4-C5-C8,106.4
N4-C5-C13,111.7
C6-C5-C8,88.5
C6-C5-C13,117.3
C8-C5-C13,118.9
C5-C6-C7,89.1